Conformers (computed, gas phase, atoms numbered as in the SMILES, hydrogens last, ±0.004 eV):

CC(=O)C/C=C(/CC(C)=O)C1CC1:

conformer	shape	ΔE (eV)
1	C1-C2-C4-C5 73°; C2-C4-C5-C6 81°; C5-C6-C7-C8 105°; C6-C7-C8-C9 -37°; C5-C6-C11-C12 124°	0.000
2	C1-C2-C4-C5 -73°; C2-C4-C5-C6 104°; C5-C6-C7-C8 107°; C6-C7-C8-C9 173°; C5-C6-C11-C12 55°	0.004
3	C1-C2-C4-C5 46°; C2-C4-C5-C6 53°; C5-C6-C7-C8 108°; C6-C7-C8-C9 169°; C5-C6-C11-C12 55°	0.030
4	C1-C2-C4-C5 173°; C2-C4-C5-C6 -113°; C5-C6-C7-C8 118°; C6-C7-C8-C9 -64°; C5-C6-C11-C12 122°	0.064

CC(=O)C/C=C(/Oc1ccccc1)C1CC1:

conformer	shape	ΔE (eV)
1	C1-C2-C4-C5 70°; C2-C4-C5-C6 78°; C5-C6-O7-C8 89°; C6-O7-C8-C9 -179°; C5-C6-C14-C15 134°	0.000
2	C1-C2-C4-C5 165°; C2-C4-C5-C6 80°; C5-C6-O7-C8 120°; C6-O7-C8-C9 158°; C5-C6-C14-C15 83°	0.026
3	C1-C2-C4-C5 61°; C2-C4-C5-C6 106°; C5-C6-O7-C8 -132°; C6-O7-C8-C9 -150°; C5-C6-C14-C15 -133°	0.068